Relaxed molecules: calculated positions (Å); atoms in the order of the SMILES, hydrogens last

atom x y z
Cl1 -1.208 -2.918 4.903
C2 -1.079 -2.772 3.181
C3 -1.369 -3.874 2.385
C4 -1.249 -3.744 1.008
C5 -0.853 -2.536 0.446
C6 -0.575 -1.427 1.249
C7 -0.184 -0.166 0.605
C8 -0.162 1.036 1.188
C9 0.235 2.321 0.511
C10 0.622 2.169 -0.933
C11 -0.331 2.294 -1.943
C12 0.019 2.117 -3.277
C13 1.332 1.807 -3.618
C14 2.290 1.676 -2.618
C15 1.935 1.856 -1.286
C16 -0.684 -1.562 2.637
H17 -1.673 -4.805 2.840
H18 -1.465 -4.590 0.371
H19 -0.763 -2.443 -0.627
H20 0.087 -0.245 -0.442
H21 -0.457 1.136 2.227
H22 1.064 2.765 1.068
H23 -0.595 3.028 0.596
H24 -1.353 2.532 -1.680
H25 -0.730 2.223 -4.048
H26 1.606 1.673 -4.654
H27 3.312 1.439 -2.875
H28 2.681 1.751 -0.509
H29 -0.451 -0.740 3.297

Bonds of each atom but hydrogen, with their lengths:
Cl1: C2 1.733
C2: Cl1 1.733, C3 1.390, C16 1.384
C3: C2 1.390, C4 1.388, H17 1.080
C4: C3 1.388, C5 1.390, H18 1.081
C5: C4 1.390, C6 1.397, H19 1.081
C6: C5 1.397, C7 1.469, C16 1.399
C7: C6 1.469, C8 1.336, H20 1.084
C8: C7 1.336, C9 1.506, H21 1.085
C9: C8 1.506, C10 1.503, H22 1.093, H23 1.094
C10: C9 1.503, C11 1.394, C15 1.395
C11: C10 1.394, C12 1.390, H24 1.082
C12: C11 1.390, C13 1.392, H25 1.080
C13: C12 1.392, C14 1.391, H26 1.080
C14: C13 1.391, C15 1.390, H27 1.080
C15: C10 1.395, C14 1.390, H28 1.082
C16: C2 1.384, C6 1.399, H29 1.080

Double bond: C7=C8
Aromatic bonds: C2:C3, C2:C16, C3:C4, C4:C5, C5:C6, C6:C16, C10:C11, C10:C15, C11:C12, C12:C13, C13:C14, C14:C15

SMILES: Clc1cccc(/C=C/Cc2ccccc2)c1

atom x y z
C1 -0.869 -1.380 1.587
Si2 -2.082 -1.255 0.176
C3 -2.202 -2.876 -0.744
C4 -3.754 -0.718 0.800
C5 -1.442 0.044 -1.036
O6 -1.288 1.293 -0.330
Si7 -0.443 2.522 -0.980
O8 1.062 2.057 -1.446
C9 2.053 1.517 -0.676
C10 1.845 1.113 0.639
C11 2.896 0.556 1.361
C12 4.148 0.397 0.780
C13 4.345 0.803 -0.538
C14 3.304 1.362 -1.267
H15 0.131 -1.634 1.232
H16 -0.806 -0.431 2.120
H17 -1.177 -2.145 2.302
H18 -2.570 -3.668 -0.091
H19 -2.886 -2.802 -1.591
H20 -1.229 -3.188 -1.126
H21 -4.134 -1.411 1.552
H22 -3.692 0.272 1.253
H23 -4.482 -0.673 -0.011
H24 -0.480 -0.269 -1.458
H25 -2.131 0.182 -1.876
H26 -0.379 3.547 0.070
H27 -1.046 3.005 -2.230
H28 0.867 1.216 1.092
H29 2.728 0.241 2.381
H30 4.960 -0.038 1.342
H31 5.314 0.683 -1.002
H32 3.441 1.680 -2.290

Bonds of each atom but hydrogen, with their lengths:
C1: Si2 1.865, H15 1.091, H16 1.090, H17 1.091
Si2: C1 1.865, C3 1.868, C4 1.864, C5 1.888
C3: Si2 1.868, H18 1.090, H19 1.091, H20 1.091
C4: Si2 1.864, H21 1.091, H22 1.090, H23 1.091
C5: Si2 1.888, O6 1.443, H24 1.096, H25 1.095
O6: C5 1.443, Si7 1.627
Si7: O6 1.627, O8 1.643, H26 1.469, H27 1.469
O8: Si7 1.643, C9 1.366
C9: O8 1.366, C10 1.391, C14 1.392
C10: C9 1.391, C11 1.391, H28 1.083
C11: C10 1.391, C12 1.389, H29 1.081
C12: C11 1.389, C13 1.393, H30 1.079
C13: C12 1.393, C14 1.388, H31 1.081
C14: C9 1.392, C13 1.388, H32 1.080

Aromatic bonds: C9:C10, C9:C14, C10:C11, C11:C12, C12:C13, C13:C14

SMILES: C[Si](C)(C)CO[SiH2]Oc1ccccc1

atom x y z
N1 -5.150 3.479 -1.402
C2 -3.817 3.229 -1.055
C3 -3.156 2.101 -1.541
C4 -1.857 1.815 -1.143
C5 -1.184 2.653 -0.250
N6 0.137 2.431 0.188
C7 0.514 1.221 0.382
C8 1.872 0.933 0.790
C9 2.324 -0.302 1.043
O10 1.494 -1.382 1.001
C11 2.061 -2.614 0.779
C12 3.226 -2.786 0.042
C13 3.714 -4.076 -0.160
C14 3.041 -5.175 0.355
C15 1.868 -4.986 1.079
C16 1.373 -3.708 1.297
C17 -1.835 3.800 0.204
C18 -3.139 4.076 -0.176
H19 -5.425 3.081 -2.284
H20 -5.411 4.450 -1.348
H21 -3.659 1.447 -2.242
H22 -1.352 0.952 -1.555
H23 -0.166 0.375 0.264
H24 2.551 1.765 0.906
H25 3.344 -0.506 1.343
H26 3.731 -1.935 -0.389
H27 4.619 -4.213 -0.733
H28 3.423 -6.172 0.189
H29 1.335 -5.836 1.481
H30 0.467 -3.538 1.858
H31 -1.304 4.463 0.872
H32 -3.637 4.958 0.206

Bonds of each atom but hydrogen, with their lengths:
N1: C2 1.400, H19 1.006, H20 1.007
C2: N1 1.400, C3 1.395, C18 1.396
C3: C2 1.395, C4 1.388, H21 1.083
C4: C3 1.388, C5 1.397, H22 1.081
C5: C4 1.397, N6 1.409, C17 1.395
N6: C5 1.409, C7 1.282
C7: N6 1.282, C8 1.447, H23 1.092
C8: C7 1.447, C9 1.339, H24 1.080
C9: C8 1.339, O10 1.363, H25 1.083
O10: C9 1.363, C11 1.374
C11: O10 1.374, C12 1.389, C16 1.392
C12: C11 1.389, C13 1.394, H26 1.079
C13: C12 1.394, C14 1.388, H27 1.080
C14: C13 1.388, C15 1.391, H28 1.081
C15: C14 1.391, C16 1.388, H29 1.081
C16: C11 1.392, C15 1.388, H30 1.079
C17: C5 1.395, C18 1.386, H31 1.081
C18: C2 1.396, C17 1.386, H32 1.083

Double bonds: N6=C7, C8=C9
Aromatic bonds: C2:C3, C2:C18, C3:C4, C4:C5, C5:C17, C11:C12, C11:C16, C12:C13, C13:C14, C14:C15, C15:C16, C17:C18

SMILES: Nc1ccc(/N=C/C=C\Oc2ccccc2)cc1

atom x y z
C1 -2.624 -1.162 0.666
C2 -2.353 -0.021 0.039
C3 -1.317 0.961 0.516
N4 -0.490 1.451 -0.562
C5 0.583 0.682 -0.991
C6 0.817 -0.610 -0.719
C7 2.004 -1.343 -1.267
C8 3.006 -1.678 -0.170
O9 3.526 -0.510 0.439
C10 -2.017 2.130 1.182
F11 -2.823 2.778 0.304
F12 -1.100 3.040 1.611
H13 -3.399 -1.827 0.313
H14 -2.071 -1.468 1.546
H15 -2.896 0.273 -0.850
H16 -0.709 0.488 1.300
H17 -0.279 2.433 -0.501
H18 1.255 1.217 -1.654
H19 0.141 -1.166 -0.082
H20 2.503 -0.735 -2.023
H21 1.691 -2.274 -1.747
H22 3.859 -2.213 -0.581
H23 2.533 -2.324 0.578
H24 2.775 0.065 0.617
H25 -2.616 1.816 2.034

Bonds of each atom but hydrogen, with their lengths:
C1: C2 1.330, H13 1.080, H14 1.083
C2: C1 1.330, C3 1.505, H15 1.082
C3: C2 1.505, N4 1.444, C10 1.517, H16 1.099
N4: C3 1.444, C5 1.388, H17 1.006
C5: N4 1.388, C6 1.341, H18 1.085
C6: C5 1.341, C7 1.499, H19 1.083
C7: C6 1.499, C8 1.523, H20 1.091, H21 1.093
C8: C7 1.523, O9 1.416, H22 1.088, H23 1.096
O9: C8 1.416, H24 0.962
C10: C3 1.517, F11 1.357, F12 1.361, H25 1.088
F11: C10 1.357
F12: C10 1.361

Double bonds: C1=C2, C5=C6

SMILES: C=C[C@@H](N/C=C/CCO)C(F)F

atom x y z
C1 2.145 1.071 -2.730
C2 1.525 1.991 -1.995
C3 0.696 1.679 -0.794
O4 0.654 0.307 -0.553
C5 -0.456 -0.119 0.175
C6 -1.097 -1.215 -0.243
N7 -2.229 -1.773 0.340
C8 -2.208 -3.223 0.399
C9 -2.661 -1.157 1.574
S10 1.366 2.639 0.650
C11 2.824 1.628 0.900
O12 0.462 2.374 1.799
H13 2.732 1.359 -3.589
H14 2.066 0.022 -2.488
H15 1.603 3.043 -2.243
H16 -0.314 2.092 -0.894
H17 -0.690 0.468 1.050
H18 -0.737 -1.725 -1.127
H19 -1.496 -3.601 1.145
H20 -3.202 -3.588 0.651
H21 -1.931 -3.623 -0.575
H22 -3.579 -1.636 1.906
H23 -1.908 -1.243 2.369
H24 -2.861 -0.100 1.406
H25 3.324 2.031 1.776
H26 3.467 1.697 0.025
H27 2.505 0.602 1.071

Bonds of each atom but hydrogen, with their lengths:
C1: C2 1.331, H13 1.080, H14 1.079
C2: C1 1.331, C3 1.492, H15 1.084
C3: C2 1.492, O4 1.394, S10 1.859, H16 1.096
O4: C3 1.394, C5 1.394
C5: O4 1.394, C6 1.337, H17 1.079
C6: C5 1.337, N7 1.390, H18 1.082
N7: C6 1.390, C8 1.451, C9 1.445
C8: N7 1.451, H19 1.098, H20 1.088, H21 1.089
C9: N7 1.445, H22 1.087, H23 1.098, H24 1.089
S10: C3 1.859, C11 1.792, O12 1.486
C11: S10 1.792, H25 1.086, H26 1.088, H27 1.088
O12: S10 1.486

Double bonds: C1=C2, C5=C6, S10=O12

SMILES: C=C[C@@H](O/C=C/N(C)C)[S@](C)=O

atom x y z
C1 -1.306 1.796 -1.768
O2 -1.956 0.544 -1.845
C3 -1.139 -0.491 -1.388
C4 -1.786 -1.875 -1.367
C5 -1.000 -2.155 -0.067
C6 -0.871 -0.622 0.137
C7 0.366 -0.046 0.747
C8 0.289 0.824 1.835
C9 1.430 1.374 2.407
C10 2.671 1.049 1.879
Cl11 4.104 1.724 2.581
C12 2.782 0.186 0.797
C13 1.631 -0.356 0.242
H14 -0.374 1.789 -2.342
H15 -1.982 2.535 -2.188
H16 -1.075 2.062 -0.734
H17 -0.187 -0.501 -1.935
H18 -1.631 -2.525 -2.224
H19 -2.851 -1.774 -1.167
H20 -0.029 -2.604 -0.271
H21 -1.495 -2.717 0.721
H22 -1.757 -0.254 0.657
H23 -0.681 1.079 2.242
H24 1.361 2.045 3.250
H25 3.757 -0.057 0.401
H26 1.726 -1.032 -0.598

Bonds of each atom but hydrogen, with their lengths:
C1: O2 1.413, H14 1.095, H15 1.086, H16 1.092
O2: C1 1.413, C3 1.396
C3: O2 1.396, C4 1.528, C6 1.554, H17 1.098
C4: C3 1.528, C5 1.545, H18 1.087, H19 1.088
C5: C4 1.545, C6 1.552, H20 1.089, H21 1.087
C6: C3 1.554, C5 1.552, C7 1.495, H22 1.091
C7: C6 1.495, C8 1.395, C13 1.397
C8: C7 1.395, C9 1.390, H23 1.082
C9: C8 1.390, C10 1.387, H24 1.080
C10: C9 1.387, Cl11 1.733, C12 1.388
Cl11: C10 1.733
C12: C10 1.388, C13 1.388, H25 1.080
C13: C7 1.397, C12 1.388, H26 1.082

Aromatic bonds: C7:C8, C7:C13, C8:C9, C9:C10, C10:C12, C12:C13

SMILES: CO[C@@H]1CC[C@H]1c1ccc(Cl)cc1